Enthalpies of isomers (computed, isolated molecules, 298.15 K)

C12H14BrN (±0.6 kcal/mol)

| isomer | relative enthalpy (kcal/mol) |
| --- | --- |
| N#CCCC[C@H](Br)Cc1ccccc1 | 2.3 |
| CC[C@H](Br)CCc1ccc(C#N)cc1 | 0.0 |

C12H14 (±0.2 kcal/mol)

| isomer | relative enthalpy (kcal/mol) |
| --- | --- |
| C=CC/C=C\c1cccc(C)c1 | 1.2 |
| C=CC/C=C/c1cccc(C)c1 | 0.0 |

C4H8O3S (±0.18 kcal/mol)

| isomer | relative enthalpy (kcal/mol) |
| --- | --- |
| C[S@](=O)[C@H](O)CC=O | 1.5 |
| C[S@](=O)[C@@H](O)CC=O | 0.0 |

C7H9NO2 (±0.2 kcal/mol)

| isomer | relative enthalpy (kcal/mol) |
| --- | --- |
| C/N=C(\CO)c1ccco1 | 4.7 |
| C/N=C(/CO)c1ccco1 | 0.0 |

C14H23N3 (±0.7 kcal/mol)

| isomer | relative enthalpy (kcal/mol) |
| --- | --- |
| CC(C)(C)[C@@H]1CC[C@@H](/N=C/n2cccn2)CC1 | 2.4 |
| CNc1cn[nH]c1C[C@H]1CCC[C@H]2CCC[C@@H]21 | 1.5 |
| C/C=C/c1ccnc(CN)c1N[C@H](C)C(C)C | 0.0 |

C9H19N3O (±0.2 kcal/mol)

| isomer | relative enthalpy (kcal/mol) |
| --- | --- |
| CN(C)[C@]12CCCO[C@@H]1NCNC2 | 3.9 |
| CN(C)[C@]12CCCO[C@H]1NCNC2 | 0.0 |

C11H10N2O2 (±0.2 kcal/mol)

| isomer | relative enthalpy (kcal/mol) |
| --- | --- |
| N#Cc1ccc(/C(O)=C\C(=O)CN)cc1 | 13.1 |
| N#Cc1ccc(/C(O)=C/C(=O)CN)cc1 | 0.0 |

C11H13F2N3O3 (±0.3 kcal/mol)

| isomer | relative enthalpy (kcal/mol) |
| --- | --- |
| CCO[C@](O)(C(F)F)[C@H](O)c1[nH]nc2ncccc12 | 0.9 |
| CCO[C@](O)(C(F)F)[C@@H](O)c1[nH]nc2ncccc12 | 0.0 |